Calculated hydrogenation of the C#C bond to C=C with [H][H] by substituent (gas phase, 298.15 K, ±0.02 eV)

substituent: molecule; product; reaction enthalpy (eV)
cyanomethyl: N#CCC#CCC=O; N#CCC=CCC=O; -1.879
2-furyl: O=CCC#Cc1ccco1; O=CCC=Cc1ccco1; -1.868
chloromethyl: O=CCC#CCCl; O=CCC=CCCl; -1.860
carboxymethyl: O=CCC#CCC(=O)O; O=CCC=CCC(=O)O; -1.794
H: C#CCC=O; C=CCC=O; -1.774
2-oxopropyl: CC(=O)CC#CCC=O; CC(=O)CC=CCC=O; -1.768
aminomethyl: NCC#CCC=O; NCC=CCC=O; -1.757
methyl: CC#CCC=O; CC=CCC=O; -1.698